## Computed reaction enthalpies from bond strengths (gas phase, 298.15 K, bond dissociation enthalpies in kJ/mol, from a machine-learned potential, ±3 kJ/mol)

CCc1cc2ccc(Cc3ccccc3)cc2o1 + ClCl (chlorine) -> CCc1cc2ccc(Cl)cc2o1 + ClCc1ccccc1 (chloromethylbenzene); broken C-C in CCc1cc2ccc(Cc3ccccc3)cc2o1 379.8, Cl-Cl in ClCl (chlorine) 242.0; formed C-Cl in CCc1cc2ccc(Cl)cc2o1 404.9, C-Cl in ClCc1ccccc1 (chloromethylbenzene) 299.6; ΔH 621.8 - 704.5 = -82.7 kJ/mol